## Bond strengths, calculated (isolated molecules, 298.15 K, from a machine-learned potential, ±0.5 kcal/mol)

### CC(=N)c1ccc(N)cc1

bond	radicals formed	bond dissociation enthalpy (kcal/mol)
C-H	CC(=N)c1c[c]c(N)cc1 + [H]	113.0
C-H	CC(=N)c1[c]cc(N)cc1 + [H]	112.8
C-N	CC(=N)c1cc[c]cc1 + [NH2]	105.0
C-C	C[C]=N + Nc1cc[c]cc1	104.1
C-H	[CH2]C(=N)c1ccc(N)cc1 + [H]	93.7
N-H	CC(=[N])c1ccc(N)cc1 + [H]	91.4
N-H	CC(=N)c1ccc([NH])cc1 + [H]	90.5
C-C	[CH3] + N=[C]c1ccc(N)cc1	88.4

### NC=CC=CCF

bond	radicals formed	bond dissociation enthalpy (kcal/mol)
C-C	[CH]=CN + [CH]=CCF	119.3
C-H	NC=CC=[C]CF + [H]	110.9
C-H	N[C]=CC=CCF + [H]	107.7
C-H	NC=[C]C=CCF + [H]	105.8
C-N	[NH2] + [CH]=CC=CCF	104.0
C-C	[CH]=CC=CN + [CH2]F	103.6
C-H	NC=C[C]=CCF + [H]	99.6
C-F	[CH2]C=CC=CN + [F]	91.3
N-H	[NH]C=CC=CCF + [H]	82.4
C-H	NC=CC=C[CH]F + [H]	79.0